## Computed effects of one substituent (gas phase, 298.15 K, from a machine-learned potential, ±0.6 kcal/mol)

### Bond dissociation enthalpy

| substituent | molecule | product | bond dissociation enthalpy (kcal/mol) |
| --- | --- | --- | --- |
| mercapto | NC(=O)CC(=O)C(O)S | NC(=O)CC(=O)[C](O)S + [H] | 74.1 |
| 4-pyridyl | NC(=O)CC(=O)C(O)c1ccncc1 | NC(=O)CC(=O)[C](O)c1ccncc1 + [H] | 74.5 |
| formyl | NC(=O)CC(=O)C(O)C=O | NC(=O)CC(=O)[C](O)C=O + [H] | 76.5 |
| methoxy | COC(O)C(=O)CC(N)=O | CO[C](O)C(=O)CC(N)=O + [H] | 78.5 |
| H | NC(=O)CC(=O)CO | NC(=O)CC(=O)[CH]O + [H] | 79.8 |
| hydroxymethyl | NC(=O)CC(=O)C(O)CO | NC(=O)CC(=O)[C](O)CO + [H] | 81.9 |

### Deprotonation enthalpy

| substituent | molecule | product | deprotonation enthalpy (kcal/mol) |
| --- | --- | --- | --- |
| nitro | O=[N+]([O-])c1ccc2c(F)c[nH]c2c1 | O=[N+]([O-])c1ccc2c(F)c[n-]c2c1 | 330.0 |
| cyano | N#Cc1ccc2c(F)c[nH]c2c1 | N#Cc1ccc2c(F)c[n-]c2c1 | 331.8 |
| methylsulfonyl | CS(=O)(=O)c1ccc2c(F)c[nH]c2c1 | CS(=O)(=O)c1ccc2c(F)c[n-]c2c1 | 332.1 |
| formyl | O=Cc1ccc2c(F)c[nH]c2c1 | O=Cc1ccc2c(F)c[n-]c2c1 | 333.9 |
| trifluoromethyl | Fc1c[nH]c2cc(C(F)(F)F)ccc12 | Fc1c[n-]c2cc(C(F)(F)F)ccc12 | 335.7 |
| carboxy | O=C(O)c1ccc2c(F)c[nH]c2c1 | O=C(O)c1ccc2c(F)c[n-]c2c1 | 336.2 |
| acetyl | CC(=O)c1ccc2c(F)c[nH]c2c1 | CC(=O)c1ccc2c(F)c[n-]c2c1 | 336.3 |
| carbamoyl | NC(=O)c1ccc2c(F)c[nH]c2c1 | NC(=O)c1ccc2c(F)c[n-]c2c1 | 337.6 |
| methoxycarbonyl | COC(=O)c1ccc2c(F)c[nH]c2c1 | COC(=O)c1ccc2c(F)c[n-]c2c1 | 337.7 |
| bromo | Fc1c[nH]c2cc(Br)ccc12 | Fc1c[n-]c2cc(Br)ccc12 | 338.7 |
| chloro | Fc1c[nH]c2cc(Cl)ccc12 | Fc1c[n-]c2cc(Cl)ccc12 | 339.5 |
| acetamido | CC(=O)Nc1ccc2c(F)c[nH]c2c1 | CC(=O)Nc1ccc2c(F)c[n-]c2c1 | 339.5 |
| ethynyl | C#Cc1ccc2c(F)c[nH]c2c1 | C#Cc1ccc2c(F)c[n-]c2c1 | 339.7 |
| acetoxy | CC(=O)Oc1ccc2c(F)c[nH]c2c1 | CC(=O)Oc1ccc2c(F)c[n-]c2c1 | 339.7 |
| mercapto | Fc1c[nH]c2cc(S)ccc12 | Fc1c[n-]c2cc(S)ccc12 | 340.2 |
| methylthio | CSc1ccc2c(F)c[nH]c2c1 | CSc1ccc2c(F)c[n-]c2c1 | 340.5 |
| hydroxymethyl | OCc1ccc2c(F)c[nH]c2c1 | OCc1ccc2c(F)c[n-]c2c1 | 340.8 |
| phenyl | Fc1c[nH]c2cc(-c3ccccc3)ccc12 | Fc1c[n-]c2cc(-c3ccccc3)ccc12 | 341.6 |
| fluoro | Fc1ccc2c(F)c[nH]c2c1 | Fc1ccc2c(F)c[n-]c2c1 | 341.8 |
| vinyl | C=Cc1ccc2c(F)c[nH]c2c1 | C=Cc1ccc2c(F)c[n-]c2c1 | 341.8 |
| benzyl | Fc1c[nH]c2cc(Cc3ccccc3)ccc12 | Fc1c[n-]c2cc(Cc3ccccc3)ccc12 | 343.3 |
| aminomethyl | NCc1ccc2c(F)c[nH]c2c1 | NCc1ccc2c(F)c[n-]c2c1 | 343.3 |
| hydroxy | Oc1ccc2c(F)c[nH]c2c1 | Oc1ccc2c(F)c[n-]c2c1 | 345.3 |
| H | Fc1c[nH]c2ccccc12 | Fc1c[n-]c2ccccc12 | 345.4 |
| tert-butyl | CC(C)(C)c1ccc2c(F)c[nH]c2c1 | CC(C)(C)c1ccc2c(F)c[n-]c2c1 | 345.4 |
| isopropyl | CC(C)c1ccc2c(F)c[nH]c2c1 | CC(C)c1ccc2c(F)c[n-]c2c1 | 345.5 |
| cyclopropyl | Fc1c[nH]c2cc(C3CC3)ccc12 | Fc1c[n-]c2cc(C3CC3)ccc12 | 345.6 |
| ethyl | CCc1ccc2c(F)c[nH]c2c1 | CCc1ccc2c(F)c[n-]c2c1 | 345.8 |
| methoxy | COc1ccc2c(F)c[nH]c2c1 | COc1ccc2c(F)c[n-]c2c1 | 345.8 |
| dimethylamino | CN(C)c1ccc2c(F)c[nH]c2c1 | CN(C)c1ccc2c(F)c[n-]c2c1 | 346.1 |
| methyl | Cc1ccc2c(F)c[nH]c2c1 | Cc1ccc2c(F)c[n-]c2c1 | 346.2 |
| amino | Nc1ccc2c(F)c[nH]c2c1 | Nc1ccc2c(F)c[n-]c2c1 | 347.9 |

### Oxidation of the C(=O)-H group with hydrogen peroxide with OO

| substituent | molecule | product | reaction enthalpy (kcal/mol) |
| --- | --- | --- | --- |
| methoxycarbonyl | COC(=O)CN(C=O)CC(C)(C)C | COC(=O)CN(CC(C)(C)C)C(=O)O + O | -82.3 |
| vinyl | C=CCN(C=O)CC(C)(C)C | C=CCN(CC(C)(C)C)C(=O)O + O | -82.3 |
| H | CN(C=O)CC(C)(C)C | CN(CC(C)(C)C)C(=O)O + O | -82.1 |
| carboxymethyl | CC(C)(C)CN(C=O)CCC(=O)O | CC(C)(C)CN(CCC(=O)O)C(=O)O + O | -81.9 |
| chloromethyl | CC(C)(C)CN(C=O)CCCl | CC(C)(C)CN(CCCl)C(=O)O + O | -81.6 |
| cyanomethyl | CC(C)(C)CN(C=O)CCC#N | CC(C)(C)CN(CCC#N)C(=O)O + O | -81.1 |